Isomers (computed, isolated molecules, 298.15 K)

C6H14N2O2S (±0.2 kcal/mol):

isomer                           relative enthalpy (kcal/mol)
NC[C@@H]1CC[C@H](S(N)(=O)=O)C1   0.0
NC[C@@H]1CC[C@@H](S(N)(=O)=O)C1  0.7

C10H17O2P (±0.2 kcal/mol):

isomer                    relative enthalpy (kcal/mol)
C=C(CO/C=C/P(C)C)CC(C)=O  0.0
C=C(CO/C=C\P(C)C)CC(C)=O  1.5

C11H15N7O3 (±0.3 kcal/mol):

isomer                                                 relative enthalpy (kcal/mol)
COC(=O)[C@@](C)(C(C)=O)[C@@](C)(c1nc[nH]n1)c1nn[nH]n1  0.0
COC(=O)[C@@](C)(C(C)=O)[C@](C)(c1nc[nH]n1)c1nn[nH]n1   0.1

C9H13N3O2S (±0.7 kcal/mol):

isomer                                            relative enthalpy (kcal/mol)
O=C(O)c1n[nH]nc1C[C@@H]1CCCSC1                    0.0
CCO[C@@H]1SCc2c[nH]nc2[C@H]1C(N)=O                1.7
O=C(N[C@@H]1CCCNCO1)c1cscn1                       3.0
O=S(=O)(Nc1cncnc1)C1CCCC1                         10.7
N[C@@]1(CSc2cnc[nH]2)OCC[C@H]1C=O                 11.2
C[C@@H]1C[C@@H](OC(=O)n2ccnn2)CCS1                14.0
O=S(=O)(Nc1cccnc1)[C@@H]1CCNC1                    16.5
O=C(CNc1csnn1)[C@@H]1CCCOC1                       34.4
C[C@@H](c1cnnc(S(N)(=O)=O)c1)C1CC1                49.5
C#C[C@@H]1[C@@H](S(N)(=O)=O)[C@H](NC)C[C@@H]1C#N  52.3
CSc1c(CN)ccc(CN)c1[N+](=O)[O-]                    69.8
S[C@@]12OC[C@@H]1C[C@@H]2CCCc1nnon1               98.0

C13H23ClN2O2 (±0.3 kcal/mol):

isomer                                            relative enthalpy (kcal/mol)
O=C(N[C@@H]1CCN[C@@H](CO)CC1)[C@H]1CCC[C@H]1Cl    0.0
O=C(N[C@@H]1CCN[C@@H](CO)CC1)[C@H]1CCC[C@@H]1Cl   0.0
O=C(N[C@@H]1CCN[C@@H](CO)CC1)[C@@H]1CCC[C@H]1Cl   0.2
O=C(N[C@@H]1CCN[C@@H](CO)CC1)[C@@H]1CCC[C@@H]1Cl  1.0

C12H14O2 (±0.2 kcal/mol):

isomer                           relative enthalpy (kcal/mol)
O=CC[C@@H](C[C@H]1CO1)c1ccccc1   0.0
O=CC[C@@H](C[C@@H]1CO1)c1ccccc1  0.0

C5H8N2O (±0.4 kcal/mol):

isomer                relative enthalpy (kcal/mol)
OCCc1ncc[nH]1         0.0
C[C@@H](O)c1c[nH]cn1  0.3
C[C@@H](O)n1ccnc1     3.9
OCCn1ccnc1            9.6
COc1cnc(C)[nH]1       10.7
CCOc1cnc[nH]1         12.5
N#C[C@@H]1CCOCN1      18.5
COc1cncn1C            18.9
CNCc1cnco1            19.7
CCOc1cn[nH]c1         26.4
CNc1cc(C)on1          32.1
N#CC1(NO)CCC1         60.0

C10H18O2S (±0.2 kcal/mol):

isomer                               relative enthalpy (kcal/mol)
C=CO[C@@H](/C=C/[S@](C)=O)C(C)(C)C   0.0
C=CO[C@@H](/C=C/[S@@](C)=O)C(C)(C)C  0.2
C=CO[C@@H](/C=C\[S@@](C)=O)C(C)(C)C  2.3
C=CO[C@@H](/C=C\[S@](C)=O)C(C)(C)C   2.4